## Snake of single atoms of Ca, Ca12, computed

Start (Å):
Ca 0.02 -0.06 -0.04
Ca 1.13 1.92 0.05
Ca 2.81 2.79 0.01
Ca 4.42 1.41 0.09
Ca 5.65 -0.32 -0.00
Ca 6.84 -2.06 0.11
Ca 8.56 -2.88 0.06
Ca 10.03 -1.20 -0.03
Ca 11.09 0.55 -0.09
Ca 12.30 2.24 -0.01
Ca 14.11 2.58 0.04
Ca 15.51 0.79 0.13

Relaxed: Ca12
Energy released: 47.7 eV, ±2%

* * *

## Spiral of single atoms of S and Zn, Zn17S12

Start (Å):
S (-0.53, 1.46, -0.05); S (-2.49, -0.07, -0.02); S (-1.92, -2.35, -0.12); Zn (0.14, -3.68, 0.19); S (2.69, -3.10, -0.02); S (4.29, -1.52, 0.09); S (4.78, 0.87, -0.02); Zn (4.02, 3.28, 0.10); Zn (2.34, 5.13, -0.06); Zn (0.15, 5.99, -0.03); S (-2.33, 5.75, -0.05); Zn (-4.69, 4.65, 0.07); Zn (-6.15, 2.81, 0.07); S (-7.03, 0.42, -0.06); S (-7.10, -1.87, 0.04); S (-6.41, -4.29, -0.13); S (-4.80, -6.23, 0.05); Zn (-2.72, -7.50, -0.01); Zn (-0.28, -8.32, -0.11); Zn (2.05, -8.39, -0.09); S (4.41, -7.55, 0.00); Zn (6.47, -6.08, 0.04); Zn (8.08, -4.27, 0.09); Zn (9.05, -2.02, -0.10); Zn (9.45, 0.49, 0.03); Zn (9.43, 2.80, -0.09); Zn (8.61, 5.17, 0.04); Zn (7.14, 7.19, -0.06); Zn (5.29, 9.09, 0.07)

Relaxed: Zn15S8 and Zn2S4
Energy released: 574 kcal/mol, ±2%

Relaxed positions (Å):
S (0.04, 0.20, 1.00); S (-0.85, 0.09, -0.86); S (0.10, -1.50, -1.80); Zn (1.94, -1.61, -0.10); S (1.14, -3.67, 0.82); S (6.16, -1.20, 1.05); S (6.17, -0.23, -0.88); Zn (4.00, -0.39, 0.40); Zn (2.12, 1.14, 0.17); Zn (0.70, 2.13, -1.48); S (-0.79, 3.95, -1.77); Zn (-2.21, 3.10, -0.33); Zn (-3.66, 2.13, 1.21); S (-4.94, 1.01, 2.61); S (-3.68, -0.40, 1.71); S (-4.60, -1.10, 0.01); S (-5.30, -3.01, 0.43); Zn (-3.14, -3.38, 0.07); Zn (-0.84, -3.11, -0.28); Zn (2.27, -4.83, -0.59); S (3.54, -5.90, -1.94); Zn (5.07, -4.39, -1.60); Zn (6.42, -2.59, -0.98); Zn (8.89, -1.90, -0.49); Zn (8.93, 0.54, 0.68); Zn (6.54, 1.44, 1.22); Zn (4.20, 2.21, 1.14); Zn (2.91, 4.24, 0.80); Zn (0.81, 4.89, -0.32)

Heated to 2200 K, 1.5 ps at each temperature: Zn13S12, Zn2 and 2 Zn

* * *

## Spring of single atoms of Be, Be25

Start (Å):
Be 2.77 0.01 0.04
Be 2.18 1.66 0.30
Be 0.69 2.50 0.72
Be -0.95 2.48 0.98
Be -2.28 1.32 1.35
Be -2.68 -0.13 1.84
Be -2.01 -1.73 2.09
Be -0.52 -2.59 2.57
Be 1.21 -2.33 2.82
Be 2.40 -1.21 3.27
Be 2.70 0.50 3.49
Be 1.82 1.99 3.92
Be 0.18 2.57 4.22
Be -1.41 2.34 4.63
Be -2.47 0.98 4.97
Be -2.60 -0.61 5.39
Be -1.64 -2.09 5.75
Be -0.03 -2.69 6.03
Be 1.59 -2.16 6.50
Be 2.61 -0.71 6.76
Be 2.53 0.87 7.16
Be 1.51 2.27 7.62
Be -0.15 2.56 7.94
Be -1.71 1.95 8.25
Be -2.56 0.54 8.62

Relaxed: Be25
Energy released: 1116 kcal/mol, ±2%